## Reaction enthalpies from bond strengths, computed (gas phase, 298.15 K, bond dissociation enthalpies in kJ/mol, from a machine-learned potential, ±2 kJ/mol)

NC(=O)CSCC(=O)O + Br -> NC(=O)CBr + O=C(O)CS: ΔH 28 kJ/mol
  broken: C-S in NC(=O)CSCC(=O)O 307, Br-H in Br 365
  formed: C-Br in NC(=O)CBr 277, S-H in O=C(O)CS 367

N#Cc1cc(CO)ccn1 + Cl -> OCCl + N#Cc1ccccn1: ΔH 29 kJ/mol
  broken: C-C in N#Cc1cc(CO)ccn1 418, Cl-H in Cl 431
  formed: C-Cl in OCCl 348, C-H in N#Cc1ccccn1 472

O=C(OCF)c1cccc([N+](=O)[O-])c1 + F -> O=[N+]([O-])c1cccc(F)c1 + O=COCF: ΔH 78 kJ/mol
  broken: C-C in O=C(OCF)c1cccc([N+](=O)[O-])c1 448, F-H in F 570
  formed: C-F in O=[N+]([O-])c1cccc(F)c1 527, C-H in O=COCF 413

O=Cc1ccc2nc(O)[nH]c2c1 + Cl -> O=CCl + Oc1nc2ccccc2[nH]1: ΔH 34 kJ/mol
  broken: C-C in O=Cc1ccc2nc(O)[nH]c2c1 424, Cl-H in Cl 431
  formed: C-Cl in O=CCl 347, C-H in Oc1nc2ccccc2[nH]1 474